A relaxed molecule, computed positions (Å). Atoms in no particular order

atom x y z
C1 1.36 2.29 1.35
H2 -1.49 0.19 3.02
C3 0.01 0.17 1.48
H4 -0.27 -3.17 -1.62
H5 -2.75 -1.71 2.09
H6 1.91 3.05 1.89
C7 -0.08 -1.37 -2.66
C8 -0.32 -0.66 -3.60
H9 1.36 -0.17 -0.16
C10 -1.86 -1.36 1.59
N11 0.28 2.41 -0.83
C12 -0.27 -1.56 -0.21
C13 0.21 -2.21 -1.49
H14 -0.54 2.05 -0.38
H15 -1.99 -2.82 0.02
O16 2.53 2.61 -0.67
H17 0.75 1.38 3.11
C18 -1.15 -0.29 2.12
C19 -1.43 -1.99 0.43
C20 0.45 -0.49 0.33
C21 0.73 1.32 2.03
H22 -0.53 -0.05 -4.44
H23 1.28 -2.38 -1.44
C24 1.46 2.43 -0.14
H25 0.35 2.32 -1.82

Bonds of each atom but hydrogen, with their lengths:
C1: H6 1.08, C21 1.34, C24 1.50
C3: C18 1.40, C20 1.40, C21 1.46
C7: C8 1.20, C13 1.47
C8: C7 1.20, H22 1.06
C10: H5 1.08, C18 1.39, C19 1.39
N11: H14 1.00, C24 1.37, H25 1.00
C12: C13 1.51, C19 1.39, C20 1.40
C13: H4 1.08, C7 1.47, C12 1.51, H23 1.08
O16: C24 1.21
C18: H2 1.08, C3 1.40, C10 1.39
C19: C10 1.39, C12 1.39, H15 1.08
C20: C3 1.40, H9 1.08, C12 1.40
C21: C1 1.34, C3 1.46, H17 1.08
C24: C1 1.50, N11 1.37, O16 1.21

Double bonds: C1=C21, O16=C24
Triple bond: C7#C8
Aromatic bonds: C3:C18, C3:C20, C10:C18, C10:C19, C12:C19, C12:C20

SMILES: C#CCc1cccc(/C=C\C(N)=O)c1

Atoms in the order of the SMILES: C8, C7, C13, C12, C19, C10, C18, C3, C21, C1, C24, N11, O16, C20